Conformers, calculated (gas phase, atoms numbered as in the SMILES, hydrogens last, machine-learned potential, ±0.1 kcal/mol):

**CO[C@@H]1COC[C@@H](Br)[C@@H]1[N+](=O)[O-]**

conformer: shape | ΔE (kcal/mol)
- 1: C1-O2-C3-C4 -79°; C7-C9-N10-O11 169°; O2 on C3 axial; Br8 on C7 equatorial; N10 on C9 equatorial | 0.00
- 2: C1-O2-C3-C4 -162°; C7-C9-N10-O11 139°; O2 on C3 equatorial; Br8 on C7 axial; N10 on C9 axial | 1.54
- 3: C1-O2-C3-C4 -73°; C7-C9-N10-O11 -55°; O2 on C3 equatorial; Br8 on C7 axial; N10 on C9 axial | 2.92
- 4: C1-O2-C3-C4 53°; C7-C9-N10-O11 -27°; O2 on C3 axial; Br8 on C7 equatorial; N10 on C9 equatorial | 2.98
- 5: C1-O2-C3-C4 -85°; C7-C9-N10-O11 -8° | 4.13

**CO[C@@H]1COC[C@@H](Br)[C@H]1[N+](=O)[O-]**

- 1: C1-O2-C3-C4 -104°; C7-C9-N10-O11 112°; O2 on C3 equatorial; Br8 on C7 axial; N10 on C9 equatorial | 0.00
- 2: C1-O2-C3-C4 -61°; C7-C9-N10-O11 -133°; O2 on C3 axial; Br8 on C7 equatorial; N10 on C9 axial | 1.34
- 3: C1-O2-C3-C4 -86°; C7-C9-N10-O11 118° | 4.01
- 4: C1-O2-C3-C4 57°; C7-C9-N10-O11 62°; O2 on C3 axial; Br8 on C7 equatorial; N10 on C9 axial | 4.53
- 5: C1-O2-C3-C4 55°; C7-C9-N10-O11 -75°; O2 on C3 equatorial; Br8 on C7 axial; N10 on C9 equatorial | 4.91

**CO[C@@H]1COC[C@H](Br)[C@@H]1[N+](=O)[O-]**

- 1: C1-O2-C3-C4 -164°; C7-C9-N10-O11 131°; O2 on C3 equatorial; Br8 on C7 equatorial; N10 on C9 axial | 0.00
- 2: C1-O2-C3-C4 -71°; C7-C9-N10-O11 121°; O2 on C3 equatorial; Br8 on C7 equatorial; N10 on C9 axial | 1.35
- 3: C1-O2-C3-C4 36°; C7-C9-N10-O11 129°; O2 on C3 equatorial; Br8 on C7 equatorial; N10 on C9 axial | 3.88
- 4: C1-O2-C3-C4 -94°; C7-C9-N10-O11 28°; O2 on C3 axial; Br8 on C7 axial; N10 on C9 equatorial | 4.52

**C=C(C)C[SiH2]P(C)C**

- 1: C1-C2-C4-Si5 -103°; C2-C4-Si5-P6 56°; C4-Si5-P6-C7 175° | 0.00
- 2: C1-C2-C4-Si5 115°; C2-C4-Si5-P6 -43°; C4-Si5-P6-C7 -62° | 0.48
- 3: C1-C2-C4-Si5 -92°; C2-C4-Si5-P6 -59°; C4-Si5-P6-C7 -169° | 0.65
- 4: C1-C2-C4-Si5 116°; C2-C4-Si5-P6 -58°; C4-Si5-P6-C7 64° | 0.71
- 5: C1-C2-C4-Si5 99°; C2-C4-Si5-P6 179°; C4-Si5-P6-C7 73° | 0.79